Enthalpies of isomers (calculated, gas phase, 298.15 K)

C13H22N2O (±0.011 eV):

isomer                                             ΔH relative to the lowest isomer listed (eV)
N[C@@]12C[C@@H]3C[C@@H](C=O)CC[C@H]3[C@H]1CCCN2    0.315
N[C@@]12C[C@@H]3C[C@H](C=O)CC[C@@H]3[C@H]1CCCN2    0.022
N[C@@]12C[C@@H]3C[C@H](C=O)CC[C@@H]3[C@@H]1CCCN2   0.008
N[C@@]12C[C@@H]3C[C@@H](C=O)CC[C@@H]3[C@@H]1CCCN2  0.000

C4H7N3O (±0.008 eV):

isomer               ΔH relative to the lowest isomer listed (eV)
COC/C=C\N=[N+]=[N-]  0.014
COC/C=C/N=[N+]=[N-]  0.000

C11H18 (±0.009 eV):

isomer                        ΔH relative to the lowest isomer listed (eV)
C=C[C@@H]1CC[C@@H](C2CCC2)C1  0.003
C=C[C@@H]1CC[C@H](C2CCC2)C1   0.000

C2H2N2O2 (±0.013 eV):

isomer                  ΔH relative to the lowest isomer listed (eV)
[C-]#[N+]C[N+](=O)[O-]  2.347
Oc1cnon1                0.497
Oc1conn1                0.133
Oc1cnno1                0.000

C5H10O3 (±0.008 eV):

isomer                ΔH relative to the lowest isomer listed (eV)
CCO[C@@H]1O[C@@H]1OC  0.105
CCO[C@@H]1O[C@H]1OC   0.000

C5H12OS2 (±0.016 eV):

isomer    ΔH relative to the lowest isomer listed (eV)
CCCSSCOC  0.385
CCSSCCCO  0.000

C14H20O (±0.03 eV):

isomer                            ΔH relative to the lowest isomer listed (eV)
OC[C@@H](Cc1ccccc1)CC1CCC1        1.208
COc1ccc(/C=C(\C)C(C)(C)C)cc1      1.037
COC[C@@H]1CC[C@@H](Cc2ccccc2)C1   0.767
COC[C@H]1CC[C@H](c2ccccc2)CC1     0.540
Cc1ccc(C/C(O)=C/C(C)(C)C)cc1      0.492
CC(C)[C@@H]1C[C@H](Cc2ccccc2)CO1  0.439
Cc1ccc(C[C@@H](CC=O)C(C)C)cc1     0.331
CCCC(=O)c1cccc(C(C)(C)C)c1        0.000

C12H19NOSi (±0.011 eV):

isomer                         ΔH relative to the lowest isomer listed (eV)
COc1ccc(/C=N\C[Si](C)(C)C)cc1  0.265
COc1ccc(/C=N/C[Si](C)(C)C)cc1  0.000